## Torsional energies of C=C(C)CC#CCN, computed (gas phase, the rest relaxed at each angle, atoms numbered as in the SMILES, hydrogens last, from a machine-learned potential, ±0.1 kcal/mol)

C1-C2-C4-C5 angle (degrees),relative energy (kcal/mol)
-150,1.3
-120,0.3
-90,1.4
-60,2.8
-30,1.1
0,0.0
30,1.1
60,2.8
90,1.4
120,0.3
150,1.3
180,2.8